# Computed reaction enthalpies from bond strengths (gas phase, 298.15 K, bond dissociation enthalpies in kJ/mol, ±2 kJ/mol)

C=CCCC(N)CC=C + hydrogen bromide (Br) -> C=CCBr + C=CCC(C)N
Broken: C-C in C=CCCC(N)CC=C 316.3, Br-H in hydrogen bromide (Br) 364.7
Formed: C-Br in C=CCBr 234.9, C-H in C=CCC(C)N 429.7
ΔH = 681.0 - 664.6 = 16.4 kJ/mol